Deprotonation enthalpy by substituent (computed, gas phase, 298.15 K, machine-learned potential, ±0.6 kcal/mol)

substituent	molecule	product	deprotonation enthalpy (kcal/mol)
mercapto	C=CCC(=O)CC(=O)S	C=CCC(=O)[CH-]C(=O)S	330.4
trimethylsilyl	C=CCC(=O)CC(=O)[Si](C)(C)C	C=CCC(=O)[CH-]C(=O)[Si](C)(C)C	333.7
H	C=CCC(=O)CC=O	C=CCC(=O)[CH-]C=O	333.9
phenoxy	C=CCC(=O)CC(=O)Oc1ccccc1	C=CCC(=O)[CH-]C(=O)Oc1ccccc1	334.4
propargyl	C#CCC(=O)CC(=O)CC=C	C#CCC(=O)[CH-]C(=O)CC=C	336.2
methoxy	C=CCC(=O)CC(=O)OC	C=CCC(=O)[CH-]C(=O)OC	340.3